**Bond strengths of C=CCC(=O)CN(C)C (computed, gas phase, 298.15 K, ±2 kJ/mol)**

| bond | radicals formed | bond dissociation enthalpy (kJ/mol) |
| --- | --- | --- |
| C-C | [CH]=C + [CH2]C(=O)CN(C)C | 392 |
| C-C | [CH2]C=C + CN(C)C[C]=O | 282 |
| C-C | C=CC[C]=O + [CH2]N(C)C | 313 |
| C-N | [CH2]C(=O)CC=C + C[N]C | 306 |
| C-N | C=CCC(=O)C[N]C + [CH3] | 329 |
| C-H | [CH]=CCC(=O)CN(C)C + [H] | 465 |
| C-H | C=[C]CC(=O)CN(C)C + [H] | 453 |
| C-H | C=C[CH]C(=O)CN(C)C + [H] | 335 |
| C-H | C=CCC(=O)[CH]N(C)C + [H] | 325 |
| C-H | [CH2]N(C)CC(=O)CC=C + [H] | 390 |